Distorted molecules, calculated positions (pm), displacements from the relaxed shape (pm), forces (nN, ±0.014) and work on the way back, half of force times distance (zJ). Atoms in the order of the SMILES, hydrogens last

O=C1NC[C@H]1F

O1: at (162.9, -53.4, -161.5); moved by (0.0, 0.0, 0.0); force (18.831, -6.789, -20.638); work (0)
C2: at (94.7, -27.4, -85.3); moved by (9.3, -3.5, -10.3); force (-22.510, 8.474, 24.972); work (248)
N3: at (85.6, 70.3, 24.4); moved by (0.0, 0.0, 0.0); force (2.012, -0.893, -2.105); work (0)
C4: at (-50.2, 43.6, 72.1); moved by (0.0, 0.0, 0.0); force (1.301, -0.551, -1.591); work (0)
C5: at (-53.1, -74.2, -27.5); moved by (0.0, 0.0, 0.0); force (1.037, -0.306, -1.046); work (0)
F6: at (-152.3, -68.5, -121.2); moved by (0.0, 0.0, 0.0); force (-0.384, -0.084, -0.055); work (0)
H7: at (152.6, 141.6, 47.5); moved by (0.0, 0.0, 0.0); force (-0.171, 0.384, 0.450); work (0)
H8: at (-56.6, 17.1, 177.3); moved by (0.0, 0.0, 0.0); force (0.049, -0.098, -0.038); work (0)
H9: at (-122.5, 120.8, 46.7); moved by (0.0, 0.0, 0.0); force (-0.046, -0.027, -0.027); work (0)
H10: at (-52.0, -173.3, 17.4); moved by (0.0, 0.0, 0.0); force (-0.118, -0.111, 0.078); work (0)

Sum of the work: 248 zJ. Energy above the relaxed shape: 220 zJ

Nc1ccc(C[SiH2]CCl)cc1

N1: at (359.7, -90.7, -39.3); moved by (-11.9, 3.4, -0.5); force (7.034, -1.706, -3.719); work (44)
C2: at (225.7, -85.4, -19.0); moved by (-6.7, 5.2, 6.0); force (2.118, 0.275, -10.858); work (39)
C3: at (133.1, -51.3, -137.1); moved by (-18.0, 1.5, -5.2); force (28.821, -4.426, 5.692); work (278)
C4: at (22.2, -39.9, -105.5); moved by (8.8, 3.8, 10.7); force (-26.552, 6.907, -10.970); work (162)
C5: at (-43.6, -70.0, -0.9); moved by (4.2, 1.9, -7.0); force (-0.341, -3.631, 15.446); work (58)
C6: at (-185.4, -62.9, 20.8); moved by (11.0, -6.3, -3.2); force (-0.515, 2.007, 11.489); work (28)
Si7: at (-242.5, 111.3, 87.7); moved by (-5.5, -1.7, -4.3); force (4.050, -1.647, 1.935); work (14)
C8: at (-163.2, 241.6, -16.7); moved by (1.5, -3.1, 4.1); force (-1.601, -0.670, -1.303); work (3)
Cl9: at (-242.9, 220.5, -180.0); moved by (-6.2, -7.9, 4.6); force (0.626, 0.535, 0.553); work (3)
C10: at (42.6, -102.6, 107.9); moved by (8.1, 6.5, -4.6); force (-4.691, -2.404, 2.903); work (33)
C11: at (181.0, -124.8, 95.2); moved by (8.8, -6.1, -2.4); force (-7.287, 0.954, 5.002); work (41)
H12: at (410.5, -151.1, 28.0); moved by (-7.0, 5.2, 2.3); force (-0.977, 1.259, -1.052); work (-5)
H13: at (405.4, -109.5, -137.5); moved by (2.4, 1.2, -4.5); force (-2.943, 1.091, 4.096); work (12)
H14: at (180.6, -34.4, -221.2); moved by (-15.2, -4.0, 6.6); force (2.980, 1.536, -6.524); work (47)
H15: at (-44.4, -3.9, -198.4); moved by (3.3, 10.2, 2.1); force (1.245, -1.142, 2.851); work (1)
H16: at (-231.6, -64.6, -61.3); moved by (16.5, 4.6, 10.0); force (-6.061, -0.884, -10.876); work (106)
H17: at (-243.3, -134.0, 91.7); moved by (-7.8, -1.6, -0.4); force (2.634, 1.014, -1.690); work (11)
H18: at (-178.0, 127.7, 228.1); moved by (-2.9, -1.6, 2.7); force (-1.091, -0.167, -1.346); work (0)
H19: at (-383.6, 132.4, 88.1); moved by (-0.9, -2.5, -14.3); force (-1.531, 0.098, 0.076); work (0)
H20: at (-177.7, 340.0, 17.0); moved by (8.6, -5.6, 3.5); force (-1.654, 2.262, 0.577); work (12)
H21: at (-58.8, 244.0, -28.2); moved by (-1.7, 10.3, 4.0); force (2.342, -1.433, -0.695); work (11)
H22: at (-9.6, -129.8, 208.1); moved by (0.2, 1.6, -0.7); force (1.620, 0.834, -2.755); work (-2)
H23: at (232.9, -150.2, 182.5); moved by (-0.7, -2.3, 0.7); force (1.773, -0.667, 1.166); work (-1)

Sum of the work: 895 zJ. Energy above the relaxed shape: 842 zJ

CC(=O)COC(=O)OCC=O

C1: at (-335.4, 88.3, -53.4); moved by (0.0, 0.0, 0.0); force (0.014, -0.022, 0.033); work (0)
C2: at (-189.3, 113.2, -27.7); moved by (0.0, 0.0, 0.0); force (-0.020, 0.031, -0.035); work (0)
O3: at (-119.1, 179.0, -100.5); moved by (0.0, 0.0, 0.0); force (-0.014, -0.021, 0.030); work (0)
C4: at (-134.3, 48.5, 98.3); moved by (0.0, 0.0, 0.0); force (0.023, 0.004, 0.022); work (0)
O5: at (5.2, 68.3, 111.5); moved by (0.0, 0.0, 0.0); force (-0.040, 0.012, 0.030); work (0)
C6: at (77.1, -2.6, 24.7); moved by (0.0, 0.0, 0.0); force (0.031, 0.194, 0.021); work (0)
O7: at (34.8, -85.1, -51.5); moved by (0.0, 0.0, 0.0); force (0.015, -0.077, -0.043); work (0)
O8: at (204.8, 34.1, 37.6); moved by (0.0, 0.0, 0.0); force (-0.484, 0.962, -0.040); work (0)
C9: at (293.6, -41.9, -41.8); moved by (0.0, 0.0, 0.0); force (-1.127, 1.681, 0.482); work (0)
C10: at (309.7, -173.9, 20.2); moved by (-7.1, 6.1, 5.8); force (7.314, -2.486, -8.582); work (58)
O11: at (264.2, -221.7, 114.1); moved by (0.0, 0.0, 0.0); force (-3.962, -1.775, 6.664); work (0)
H12: at (-394.3, 106.9, 36.4); moved by (0.0, 0.0, 0.0); force (0.010, -0.009, -0.022); work (0)
H13: at (-349.3, -16.4, -80.7); moved by (0.0, 0.0, 0.0); force (0.007, 0.018, 0.002); work (0)
H14: at (-369.5, 151.6, -134.5); moved by (0.0, 0.0, 0.0); force (-0.010, 0.014, -0.014); work (0)
H15: at (-179.4, 95.3, 185.6); moved by (0.0, 0.0, 0.0); force (0.004, -0.003, -0.013); work (0)
H16: at (-158.7, -57.7, 98.2); moved by (0.0, 0.0, 0.0); force (-0.004, -0.021, 0.007); work (0)
H17: at (257.2, -51.1, -144.2); moved by (0.0, 0.0, 0.0); force (0.060, -0.268, 0.077); work (0)
H18: at (388.0, 12.5, -42.4); moved by (0.0, 0.0, 0.0); force (0.050, -0.243, 0.076); work (0)
H19: at (387.7, -241.3, -44.1); moved by (0.0, 0.0, 0.0); force (-1.864, 2.007, 1.309); work (0)

Sum of the work: 58 zJ. Energy above the relaxed shape: 61 zJ

ClC[C@H]1CCO1

Cl1: at (279.7, 47.6, -49.1); moved by (0.0, 0.0, 0.0); force (-0.067, 0.033, -0.012); work (0)
C2: at (111.9, 106.4, -63.1); moved by (0.0, 0.0, 0.0); force (-0.214, 1.927, -3.455); work (0)
C3: at (17.6, -10.9, -60.2); moved by (0.0, 0.0, 0.0); force (-0.023, 0.112, -0.154); work (0)
C4: at (-7.2, -78.1, 75.3); moved by (0.0, 0.0, 0.0); force (0.000, -0.060, 0.030); work (0)
C5: at (-154.0, -41.1, 50.8); moved by (0.0, 0.0, 0.0); force (0.027, 0.011, -0.031); work (0)
O6: at (-119.1, 34.9, -67.4); moved by (0.0, 0.0, 0.0); force (-0.008, -0.026, 0.027); work (0)
H7: at (102.6, 166.5, -165.9); moved by (-0.9, 5.5, -9.3); force (0.268, -2.147, 3.710); work (23)
H8: at (93.1, 173.2, 20.4); moved by (0.0, 0.0, 0.0); force (0.000, 0.098, -0.119); work (0)
H9: at (40.7, -80.0, -141.4); moved by (0.0, 0.0, 0.0); force (0.009, -0.014, -0.003); work (0)
H10: at (15.9, -183.9, 81.9); moved by (0.0, 0.0, 0.0); force (-0.001, 0.050, -0.026); work (0)
H11: at (39.1, -25.2, 158.3); moved by (0.0, 0.0, 0.0); force (0.006, 0.007, 0.020); work (0)
H12: at (-218.5, -125.3, 25.3); moved by (0.0, 0.0, 0.0); force (0.001, 0.000, 0.010); work (0)
H13: at (-202.6, 21.2, 125.6); moved by (0.0, 0.0, 0.0); force (0.001, 0.006, 0.003); work (0)

Sum of the work: 23 zJ. Energy above the relaxed shape: 26 zJ

COC[C@H](CC#N)N=O

C1: at (-44.8, -93.0, -217.9); moved by (0.0, 0.0, 0.0); force (0.028, 0.025, -0.057); work (0)
O2: at (41.5, -17.9, -134.1); moved by (0.0, 0.0, 0.0); force (-0.100, 0.001, 0.036); work (0)
C3: at (-25.0, 80.6, -58.6); moved by (0.0, 0.0, 0.0); force (-1.727, 0.587, -1.315); work (0)
C4: at (-44.2, 35.6, 86.2); moved by (0.0, 0.0, 0.0); force (-1.672, 1.901, -3.621); work (0)
C5: at (92.0, 9.8, 124.9); moved by (5.7, 13.2, -29.3); force (-2.389, -5.869, 12.347); work (226)
C6: at (171.5, 113.9, 170.4); moved by (0.0, 0.0, 0.0); force (1.933, 3.040, -1.596); work (0)
N7: at (235.8, 209.4, 181.6); moved by (0.0, 0.0, 0.0); force (0.271, 0.278, 0.862); work (0)
N8: at (-144.6, -74.5, 84.8); moved by (0.0, 0.0, 0.0); force (0.762, -0.228, 0.595); work (0)
O9: at (-104.6, -178.9, 130.0); moved by (0.0, 0.0, 0.0); force (-0.045, 0.033, -0.151); work (0)
H10: at (-123.5, -142.7, -160.9); moved by (0.0, 0.0, 0.0); force (-0.014, -0.016, -0.002); work (0)
H11: at (-90.7, -28.9, -293.4); moved by (0.0, 0.0, 0.0); force (-0.003, -0.012, 0.016); work (0)
H12: at (16.8, -167.8, -267.0); moved by (0.0, 0.0, 0.0); force (-0.020, 0.024, 0.025); work (0)
H13: at (-121.9, 105.5, -102.3); moved by (0.0, 0.0, 0.0); force (0.009, 0.080, -0.340); work (0)
H14: at (37.0, 170.3, -58.2); moved by (0.0, 0.0, 0.0); force (-0.044, -0.006, 0.046); work (0)
H15: at (-94.5, 116.8, 139.5); moved by (0.0, 0.0, 0.0); force (0.338, -0.071, 0.126); work (0)
H16: at (66.8, -47.5, 251.7); moved by (0.0, 0.0, 0.0); force (1.117, 1.958, -4.609); work (0)
H17: at (138.2, -77.6, 93.8); moved by (0.0, 0.0, 0.0); force (1.556, -1.725, -2.363); work (0)

Sum of the work: 226 zJ. Energy above the relaxed shape: 295 zJ

Cc1cccc(P(C)(C)=O)c1

C1: at (69.3, -265.2, 236.7); moved by (0.0, 0.0, 0.0); force (-0.016, 0.009, -0.029); work (0)
C2: at (-3.4, -162.7, 154.1); moved by (0.0, 0.0, 0.0); force (-0.017, -0.006, 0.019); work (0)
C3: at (-140.6, -143.2, 168.8); moved by (0.0, 0.0, 0.0); force (0.039, -0.009, -0.011); work (0)
C4: at (-207.7, -46.6, 94.3); moved by (0.0, 0.0, 0.0); force (-0.048, 0.008, 0.024); work (0)
C5: at (-138.1, 32.0, 3.6); moved by (0.0, 0.0, 0.0); force (-0.007, 0.001, -0.013); work (0)
C6: at (-0.6, 13.6, -12.7); moved by (0.0, 0.0, 0.0); force (-0.029, -0.056, -0.064); work (0)
P7: at (98.1, 110.1, -128.9); moved by (0.0, 0.0, 0.0); force (0.432, 0.371, -0.286); work (0)
C8: at (17.3, 88.7, -288.5); moved by (0.0, 0.0, 0.0); force (2.783, 3.535, -3.968); work (0)
C9: at (67.9, 282.1, -84.8); moved by (0.0, 0.0, 0.0); force (0.019, 0.010, 0.024); work (0)
O10: at (240.8, 72.0, -128.2); moved by (0.0, 0.0, 0.0); force (-0.115, -0.035, 0.078); work (0)
C11: at (65.5, -83.4, 62.4); moved by (0.0, 0.0, 0.0); force (0.036, 0.002, -0.042); work (0)
H12: at (3.4, -347.3, 264.2); moved by (0.0, 0.0, 0.0); force (0.001, 0.000, 0.001); work (0)
H13: at (154.3, -305.8, 182.3); moved by (0.0, 0.0, 0.0); force (0.001, 0.001, 0.001); work (0)
H14: at (107.1, -220.6, 328.7); moved by (0.0, 0.0, 0.0); force (0.013, 0.009, 0.021); work (0)
H15: at (-195.8, -204.4, 239.0); moved by (0.0, 0.0, 0.0); force (-0.008, -0.001, 0.002); work (0)
H16: at (-314.2, -33.2, 107.0); moved by (0.0, 0.0, 0.0); force (0.006, 0.002, -0.003); work (0)
H17: at (-191.0, 106.7, -54.2); moved by (0.0, 0.0, 0.0); force (-0.016, 0.011, -0.002); work (0)
H18: at (-88.4, 115.0, -283.9); moved by (0.0, 0.0, 0.0); force (0.122, 0.271, -0.312); work (0)
H19: at (27.2, -15.3, -318.5); moved by (0.0, 0.0, 0.0); force (0.214, 0.158, -0.368); work (0)
H20: at (82.3, 170.7, -383.9); moved by (15.0, 19.0, -22.0); force (-3.351, -4.229, 4.927); work (120)
H21: at (118.9, 346.1, -156.7); moved by (0.0, 0.0, 0.0); force (-0.018, -0.038, 0.005); work (0)
H22: at (109.2, 300.2, 14.2); moved by (0.0, 0.0, 0.0); force (-0.009, -0.009, -0.001); work (0)
H23: at (-38.5, 305.6, -84.3); moved by (0.0, 0.0, 0.0); force (-0.015, 0.002, -0.004); work (0)
H24: at (172.1, -96.0, 47.6); moved by (0.0, 0.0, 0.0); force (-0.017, -0.004, 0.001); work (0)

Sum of the work: 120 zJ. Energy above the relaxed shape: 161 zJ